Isomers, calculated (isolated molecules, 298.15 K):

**C10H12BrNO2 (±3 kJ/mol)**

isomer: enthalpy above the lowest of these (kJ/mol)
CN(C)c1cccc(C(=O)OCBr)c1: 0.0
Cc1ccc(C[C@@H](O)/C=N/O)c(Br)c1: 130.7
CC[C@@H](Br)Cc1ccc([N+](=O)[O-])cc1: 207.7

**C4H6ClN (±0.7 kJ/mol)**

N=C/C=C/CCl: 0.0
N=C/C=C\CCl: 9.3

**C11H12O4 (±3 kJ/mol)**

CC(=O)OCOc1cccc(C(C)=O)c1: 0.0
CC(=O)COc1cccc(OC(C)=O)c1: 31.8
COC(=O)COc1cccc(C(C)=O)c1: 34.0

**C11H10N2O2 (±1 kJ/mol)**

N#CC[C@@H]1C[C@H]1c1ccc([N+](=O)[O-])cc1: 0.0
N#CC[C@@H]1C[C@@H]1c1ccc([N+](=O)[O-])cc1: 0.7

**C7H10O3 (±0.8 kJ/mol)**

C#C[C@@]1(OCCO)O[C@@H]1C: 0.0
C#C[C@@]1(OCCO)O[C@H]1C: 0.0

**C11H12F3NS (±3 kJ/mol)**

CNc1ccc2c(c1)S[C@@H](C(F)(F)F)CC2: 0.0
CN(C)C(=S)Cc1ccc(C(F)(F)F)cc1: 34.5
CN(/C=C/c1ccc(C(F)(F)F)cc1)CS: 78.4
CN(C)CC(=S)c1ccc(C(F)(F)F)cc1: 103.4

**C15H20N2O6S (±4 kJ/mol)**

C=Cc1cccc(OC(=O)[C@@]2(CO)C[C@@H](NCO)[C@@H]2S(N)(=O)=O)c1: 0.0
COC(=O)[C@@H]1CS[C@@H](C#N)O[C@@H]1C[C@@H]1C[C@@H]([N+](=O)[O-])[C@H](C(C)=O)C1: 180.4
COC(=O)[C@@H]1CC[C@@]23CCCO[C@@H]2[C@]3(S(=O)(=O)Nc2ncco2)C1: 190.2

**C6H11BO4 (±2 kJ/mol)**

CC[C@@H]1COC(=O)[C@H]1B(O)O: 0.0
C=CC[C@@H](OC(C)=O)B(O)O: 85.1
C=C[C@@H](OC(=O)CC)B(O)O: 95.7
C=C[C@@H](OC/C=C\O)B(O)O: 227.5
CC#CC[C@@](O)(OC)B(O)O: 248.1
C=C(CO/C=C\OC)B(O)O: 264.4